Calculated positions (Å), a molecule relaxed and distorted. Atoms in the order of the SMILES, hydrogens last

## C#CCN(CF)C(=O)O

10.627 eV higher:
Positions:
C1 -1.568 -2.780 0.120
C2 -0.590 -1.830 0.628
C3 0.012 -0.534 0.959
N4 0.245 0.409 -0.109
C5 0.771 0.021 -1.434
F6 2.017 -0.128 -0.987
C7 -0.025 1.709 0.308
O8 -0.542 2.001 1.364
O9 0.001 2.508 -0.541
H10 -2.001 -3.413 -0.060
H11 1.015 -0.859 1.380
H12 -0.566 -0.289 1.897
H13 0.632 0.737 -2.078
H14 0.574 -0.961 -1.430
H15 -0.056 3.205 -0.356

Relaxed:
Positions:
C1 -1.394 -2.730 0.296
C2 -0.754 -1.771 0.642
C3 0.042 -0.612 1.046
N4 0.123 0.380 -0.020
C5 0.771 0.005 -1.224
F6 2.152 -0.030 -1.050
C7 -0.119 1.686 0.311
O8 -0.517 2.065 1.385
O9 0.113 2.520 -0.723
H10 -1.970 -3.572 0.000
H11 1.045 -0.936 1.327
H12 -0.408 -0.122 1.905
H13 0.555 0.719 -2.009
H14 0.462 -1.001 -1.497
H15 -0.101 3.398 -0.388